## Computed electron affinities of radicals (isolated molecules, 298.15 K, from a machine-learned potential, ±1.8 kJ/mol)

radical,anion,electron affinity (kJ/mol)
[O]CCN=CCO,[O-]CCN=CCO,255
[O]CC=NCCO,[O-]CC=NCCO,276